## Bond dissociation enthalpy by substituent (computed, gas phase, 298.15 K, ±2 kJ/mol)

| substituent | molecule | product | bond dissociation enthalpy (kJ/mol) |
| --- | --- | --- | --- |
| bromo | Clc1cccc2ccc(Br)cc12 | Clc1cccc2ccc(Br)[c]c12 + [H] | 480 |
| isopropyl | CC(C)c1ccc2cccc(Cl)c2c1 | CC(C)c1[c]c2c(Cl)cccc2cc1 + [H] | 474 |
| hydroxy | Oc1ccc2cccc(Cl)c2c1 | Oc1[c]c2c(Cl)cccc2cc1 + [H] | 479 |
| phenyl | Clc1cccc2ccc(-c3ccccc3)cc12 | Clc1cccc2ccc(-c3ccccc3)[c]c12 + [H] | 474 |
| hydroxymethyl | OCc1ccc2cccc(Cl)c2c1 | OCc1[c]c2c(Cl)cccc2cc1 + [H] | 475 |
| carbamoyl | NC(=O)c1ccc2cccc(Cl)c2c1 | NC(=O)c1[c]c2c(Cl)cccc2cc1 + [H] | 466 |
| acetamido | CC(=O)Nc1ccc2cccc(Cl)c2c1 | CC(=O)Nc1[c]c2c(Cl)cccc2cc1 + [H] | 477 |
| methoxycarbonyl | COC(=O)c1ccc2cccc(Cl)c2c1 | COC(=O)c1[c]c2c(Cl)cccc2cc1 + [H] | 479 |
| vinyl | C=Cc1ccc2cccc(Cl)c2c1 | C=Cc1[c]c2c(Cl)cccc2cc1 + [H] | 476 |
| methylsulfonyl | CS(=O)(=O)c1ccc2cccc(Cl)c2c1 | CS(=O)(=O)c1[c]c2c(Cl)cccc2cc1 + [H] | 482 |
| cyano | N#Cc1ccc2cccc(Cl)c2c1 | N#Cc1[c]c2c(Cl)cccc2cc1 + [H] | 482 |
| fluoro | Fc1ccc2cccc(Cl)c2c1 | Fc1[c]c2c(Cl)cccc2cc1 + [H] | 487 |